Distorted molecules, computed positions (Å), relaxed positions (Å), forces (eV/Å, ±0.009) and work on the way back, half of force times distance (eV). Atoms in the order of the SMILES, hydrogens last

Cc1ccc([C@H]2C=C(CF)C2)cc1

atom x y z x0 y0 z0 Fx Fy Fz work
C1 3.818 -2.138 -0.257 3.818 -2.164 -0.242 0.364 -0.701 0.525 0.013
C2 2.595 -1.297 -0.371 2.589 -1.306 -0.342 -0.869 -0.637 1.904 0.033
C3 1.471 -1.530 0.491 1.479 -1.553 0.468 2.261 -0.573 -1.309 0.031
C4 0.350 -0.803 0.339 0.328 -0.786 0.361 -1.688 1.268 0.232 0.032
C5 0.253 0.278 -0.564 0.250 0.264 -0.557 -0.557 -0.390 0.179 0.004
C6 -1.034 1.133 -0.620 -0.983 1.114 -0.652 3.384 -0.485 -2.078 0.124
C7 -2.320 0.438 -0.576 -2.331 0.421 -0.572 -0.564 -2.648 -2.769 0.020
C8 -2.690 1.055 0.488 -2.713 1.067 0.536 -2.883 1.358 4.253 0.143
C9 -3.954 1.040 1.356 -3.940 1.066 1.365 1.142 0.464 -0.127 0.013
F10 -4.894 0.188 0.816 -4.875 0.193 0.839 0.114 -0.033 0.266 0.004
C11 -1.423 1.845 0.666 -1.427 1.855 0.664 -0.847 1.619 -0.276 0.010
C12 1.350 0.480 -1.379 1.357 0.512 -1.364 -1.296 1.786 -0.426 0.021
C13 2.487 -0.274 -1.247 2.510 -0.262 -1.258 1.635 0.481 -1.826 0.032
H14 3.644 -3.086 -0.782 3.682 -3.104 -0.776 0.200 0.142 0.084 0.003
H15 4.707 -1.663 -0.688 4.684 -1.660 -0.668 -0.262 -0.061 0.083 0.004
H16 4.037 -2.402 0.805 4.043 -2.406 0.796 -0.139 0.263 -0.758 0.002
H17 1.555 -2.340 1.180 1.517 -2.360 1.189 -0.187 -0.351 0.491 0.009
H18 -0.512 -1.000 0.962 -0.524 -1.001 0.995 -0.085 -0.108 0.141 0.003
H19 -0.922 1.782 -1.509 -0.893 1.798 -1.496 -0.065 0.015 0.451 0.002
H20 -2.795 -0.335 -1.205 -2.805 -0.322 -1.197 0.381 0.611 0.366 0.004
H21 -3.702 0.766 2.408 -3.724 0.750 2.387 -0.252 -0.224 -0.769 0.013
H22 -4.389 2.048 1.417 -4.389 2.061 1.398 0.049 -0.203 -0.198 0.001
H23 -0.824 1.619 1.524 -0.809 1.611 1.527 0.323 -0.112 0.426 0.004
H24 -1.539 2.950 0.533 -1.517 2.939 0.575 0.144 -0.796 0.313 0.013
H25 1.306 1.314 -2.102 1.319 1.322 -2.082 0.161 -0.561 0.354 0.002
H26 3.330 -0.059 -1.929 3.357 -0.047 -1.896 -0.464 -0.127 0.470 0.001

Sum of the work: 0.540 eV. Energy above the relaxed shape: 0.531 eV

CC(=O)O[C@H](CF)COC(F)(F)F

atom x y z x0 y0 z0 Fx Fy Fz work
C1 -2.821 0.804 1.117 -2.910 0.648 1.211 -2.092 -15.020 6.950 1.591
C2 -1.754 -0.314 0.872 -1.765 -0.295 1.013 0.418 -0.927 0.711 0.039
O3 -1.790 -1.563 0.779 -1.842 -1.488 0.886 -0.105 4.895 0.270 0.201
O4 -0.511 0.415 0.937 -0.590 0.377 0.997 -8.580 3.915 0.953 0.293
C5 0.431 -0.366 0.886 0.584 -0.419 0.819 12.230 -1.650 -3.453 1.095
C6 1.791 0.367 1.314 1.710 0.434 1.363 -11.361 9.534 4.471 0.889
F7 2.885 -0.100 1.329 2.883 -0.296 1.281 8.438 -5.012 -0.785 0.502
C8 0.800 -0.619 -0.563 0.782 -0.802 -0.628 -1.673 -8.252 -1.330 0.813
O9 0.982 0.507 -1.440 0.927 0.414 -1.377 -0.789 2.672 14.686 0.360
C10 0.899 0.048 -2.465 1.044 0.250 -2.699 3.721 0.882 -19.574 2.649
F11 -0.146 -0.476 -3.096 -0.028 -0.341 -3.238 0.789 0.098 1.437 -0.049
F12 2.100 -0.542 -3.030 2.100 -0.499 -3.031 -2.566 -0.589 1.684 -0.014
F13 1.206 1.472 -3.252 1.185 1.439 -3.254 -1.456 -2.302 0.410 0.053
H14 -2.748 1.022 2.106 -2.804 1.152 2.170 0.515 1.574 2.470 0.167
H15 -2.807 1.369 0.444 -2.893 1.410 0.434 -0.034 8.947 -9.499 0.232
H16 -3.723 0.007 1.117 -3.842 0.098 1.180 1.092 2.510 -0.389 0.037
H17 0.464 -1.156 1.515 0.496 -1.340 1.396 -0.604 -3.308 1.216 0.222
H18 1.724 1.445 0.876 1.827 1.344 0.780 0.394 -1.764 -0.223 0.120
H19 1.470 0.784 2.477 1.525 0.677 2.407 0.754 -1.312 -2.266 0.170
H20 1.616 -1.447 -0.861 1.688 -1.400 -0.720 -0.876 2.344 1.525 0.131
H21 -0.112 -1.403 -0.986 -0.077 -1.363 -0.991 1.785 2.765 0.735 0.085

Sum of the work: 9.587 eV. Energy above the relaxed shape: 9.746 eV